Computed heats of reaction (gas phase, 298.15 K, ±3 kJ/mol):

| reaction | type | ΔH (kJ/mol) | Gibbs energy of reaction (kJ/mol) | log10 K |
| --- | --- | --- | --- | --- |
| OCc1ccc2ccc(Cl)cc2n1 + ClCl -> OCc1cc(Cl)c2ccc(Cl)cc2n1 + Cl | chlorination of the aromatic ring | -121 | -119 | 20.8 |
| OCc1nc(Cc2ccccc2)cs1 + O[N+](=O)[O-] -> O=[N+]([O-])c1sc(CO)nc1Cc1ccccc1 + O | nitration of the aromatic ring with nitric acid | -99 | -92 | 16.1 |
| FC(F)(F)C1CC1C=CBr + ClCl -> FC(F)(F)C1CC1(Cl)C=CBr + Cl | chlorination of a saturated carbon | -100 | -97 | 17.1 |
| CC(=O)N(C)CS + ClCl -> CC(=O)N(C)C(S)Cl + Cl | chlorination of a saturated carbon | -111 | -109 | 19.1 |
| O=Cc1cscc1-c1ccccc1 + C -> C=O + Cc1cscc1-c1ccccc1 | exchange of groups with methane | 48 | 41 | -7.3 |